## Deprotonation enthalpies (calculated, gas phase, 298.15 K, ±2 kJ/mol)

### Cc1ccc(C(=N)C[N+](=O)[O-])cc1

{"ion_formed": "Cc1ccc(C(=N)[CH-][N+](=O)[O-])cc1", "atom": "C", "deprotonation_enthalpy_kj_per_mol": 1393}

### COOCC=CCC(N)=O

{"ion_formed": "COOCC=C[CH-]C(N)=O", "atom": "C", "deprotonation_enthalpy_kj_per_mol": 1484}
{"ion_formed": "COOCC=CCC([NH-])=O", "atom": "N", "deprotonation_enthalpy_kj_per_mol": 1485}

### CS(=O)(=O)CC(O)=CC(=O)O

{"ion_formed": "CS(=O)(=O)CC([O-])=CC(=O)O", "atom": "O", "deprotonation_enthalpy_kj_per_mol": 1373}
{"ion_formed": "CS(=O)(=O)[CH-]C(O)=CC(=O)O", "atom": "C", "deprotonation_enthalpy_kj_per_mol": 1400}
{"ion_formed": "[CH2-]S(=O)(=O)CC(O)=CC(=O)O", "atom": "C", "deprotonation_enthalpy_kj_per_mol": 1465}

### NC(=O)C1CCC(=O)C(N)C1

{"ion_formed": "[NH-]C(=O)C1CCC(=O)C(N)C1", "atom": "N", "deprotonation_enthalpy_kj_per_mol": 1465}
{"ion_formed": "NC(=O)C1C[CH-]C(=O)C(N)C1", "atom": "C", "deprotonation_enthalpy_kj_per_mol": 1502}
{"ion_formed": "NC(=O)C1CCC(=O)[C-](N)C1", "atom": "C", "deprotonation_enthalpy_kj_per_mol": 1504}
{"ion_formed": "NC(=O)[C-]1CCC(=O)C(N)C1", "atom": "C", "deprotonation_enthalpy_kj_per_mol": 1525}

### O=C1CC(c2ccccc2)CN1c1ccccc1

{"ion_formed": "O=C1[CH-]C(c2ccccc2)CN1c1ccccc1", "atom": "C", "deprotonation_enthalpy_kj_per_mol": 1512}

### CC(=O)Oc1ccc(Cc2ccccc2)s1

{"ion_formed": "[CH2-]C(=O)Oc1ccc(Cc2ccccc2)s1", "atom": "C", "deprotonation_enthalpy_kj_per_mol": 1499}